**Electron affinities of radicals (computed, isolated molecules, 298.15 K, ±2 kJ/mol)**

| radical | anion | electron affinity (kJ/mol) |
| --- | --- | --- |
| [CH2]C(=O)NCC(C)(C)C | [CH2-]C(=O)NCC(C)(C)C | 150.1 |
| CC(=O)[N]CC(C)(C)C | CC(=O)[N-]CC(C)(C)C | 258.9 |